**Proton affinities of CSCN(C)C(=O)Cc1ccc(C#N)cc1, computed (gas phase, 298.15 K, from a machine-learned potential, ±0.03 eV)**

| ion formed | atom | proton affinity (eV) |
| --- | --- | --- |
| CSCN(C)C(=[OH+])Cc1ccc(C#N)cc1 | O | 9.295 |
| C[SH+]CN(C)C(=O)Cc1ccc(C#N)cc1 | S | 8.769 |
| CSCN(C)C(=O)Cc1ccc(C#[NH+])cc1 | N | 8.579 |